Enthalpies of isomers of C6H12N4, computed (isolated molecules, 298.15 K, ±0.5 kcal/mol):

isomer,relative enthalpy (kcal/mol)
CC(C)(C)Nc1c[nH]nn1,9.1
CC(C)c1[nH]nnc1CN,6.8
CNc1[nH]cnc1N(C)C,5.7
CC(C)(C)Nc1cn[nH]n1,5.4
CC(C)NCc1nnc[nH]1,0.0